Computed reaction energies (gas phase, 298.15 K, ±0.03 eV)

reaction	reaction enthalpy (eV)
CCOc1cnc(N)s1 + O[N+](=O)[O-] → CCOc1sc(N)nc1[N+](=O)[O-] + O	-1.126
CCOc1cnc(O)s1 + ClCl → CCOc1sc(O)nc1Cl + Cl	-1.164
CCOc1cnc(S)o1 + ClCl → CC(Cl)Oc1cnc(S)o1 + Cl	-1.339